Calculated heats of reaction (isolated molecules, 298.15 K, from a machine-learned potential, ±3 kJ/mol)

reaction: type, ΔH (kJ/mol), Gibbs energy of reaction (kJ/mol)
COCS(=O)(=O)NCC(F)(F)F + C → CCNS(=O)(=O)COC + FC(F)F: exchange of groups with methane, 22, 14
COCS(=O)(=O)NCC(F)(F)F + C → CC(F)(F)F + CNS(=O)(=O)COC: exchange of groups with methane, -4, -12
COCS(=O)(=O)NCC(F)(F)F + ClCl → COC(Cl)S(=O)(=O)NCC(F)(F)F + Cl: chlorination of a saturated carbon, -116, -112
COCS(=O)(=O)NCC(F)(F)F + ClCl → O=S(=O)(COCCl)NCC(F)(F)F + Cl: chlorination of a saturated carbon, -133, -129
COCS(=O)(=O)NCC(N)=O + ClCl → COC(Cl)S(=O)(=O)NCC(N)=O + Cl: chlorination of a saturated carbon, -112, -108
COCS(=O)(=O)NCC(N)=O + O → COCS(=O)(=O)NCC(=O)O + N: hydrolysis of the C(=O)-N bond, 13, 16
COCS(=O)(=O)NCC(N)=O + C → CC(N)=O + CNS(=O)(=O)COC: exchange of groups with methane, 20, 4
COCS(=O)(=O)NCC(N)=O + ClCl → COCS(=O)(=O)NC(Cl)C(N)=O + Cl: chlorination of a saturated carbon, -113, -108
COCS(=O)(=O)NCC(N)=O + C → CCNS(=O)(=O)COC + NC=O: exchange of groups with methane, 36, 25
COCS(=O)(=O)NCC=O + C → C=O + CCNS(=O)(=O)COC: exchange of groups with methane, 37, 29
COCS(=O)(=O)NCC=O + [H][H] → COCS(=O)(=O)NCCO: hydrogenation of the C=O bond, -86, -48
COCS(=O)(=O)NCC=O + OO → COCS(=O)(=O)NCC(=O)O + O: oxidation of the C(=O)-H group with hydrogen peroxide, -369, -362
COCS(=O)(=O)NCC=O + CO → COCS(=O)(=O)NCC(O)OC: addition of methanol to the carbonyl group, -62, -8
COCS(=O)(=O)NCC=O + ClCl → COC(Cl)S(=O)(=O)NCC=O + Cl: chlorination of a saturated carbon, -118, -116
COCS(=O)(=O)NCC=O + ClCl → O=CCNS(=O)(=O)COCCl + Cl: chlorination of a saturated carbon, -127, -125
COCS(=O)(=O)NCC=O + C → CC=O + CNS(=O)(=O)COC: exchange of groups with methane, 10, -2
COCS(=O)(=O)NCC=O + CN → CN=CCNS(=O)(=O)COC + O: imine formation with methylamine, -30, -24
COCS(=O)(=O)NCCN + ClCl → COC(Cl)S(=O)(=O)NCCN + Cl: chlorination of a saturated carbon, -122, -120
COCS(=O)(=O)NCCN + C → CCN + CNS(=O)(=O)COC: exchange of groups with methane, 25, 12
COCS(=O)(=O)NCCN + C → CCNS(=O)(=O)COC + CN: exchange of groups with methane, 24, 12
COCS(=O)(=O)NCCN + ClCl → COCS(=O)(=O)NCC(N)Cl + Cl: chlorination of a saturated carbon, -146, -144
COCS(=O)(=O)NCCO → C=CNS(=O)(=O)COC + O: loss of water, 34, -16
COCS(=O)(=O)NCCO + ClCl → COC(Cl)S(=O)(=O)NCCO + Cl: chlorination of a saturated carbon, -109, -105
COCS(=O)(=O)NCCO → COCS(=O)(=O)NCC=O + [H][H]: loss of hydrogen from the alcohol, 86, 48
COCS(=O)(=O)NCCO + ClCl → O=S(=O)(COCCl)NCCO + Cl: chlorination of a saturated carbon, -128, -125
COCS(=O)(=O)NCCO + C → CCO + CNS(=O)(=O)COC: exchange of groups with methane, 27, 14
COCS(=O)(=O)NCCO + C → CCNS(=O)(=O)COC + CO: exchange of groups with methane, 32, 19
COCS(=O)(=O)NCCl + ClCl → COC(Cl)S(=O)(=O)NCCl + Cl: chlorination of a saturated carbon, -115, -114
COCS(=O)(=O)NCCl + ClCl → COCS(=O)(=O)NC(Cl)Cl + Cl: chlorination of a saturated carbon, -111, -107
COCS(=O)(=O)NCCl + O → COCS(=O)(=O)NCO + Cl: exchange of chlorine for hydroxyl, -4, 0
COCS(=O)(=O)NCN + ClCl → COCS(=O)(=O)NC(N)Cl + Cl: chlorination of a saturated carbon, -124, -123
COCS(=O)(=O)NCN + ClCl → COC(Cl)S(=O)(=O)NCN + Cl: chlorination of a saturated carbon, -116, -116
COCS(=O)(=O)NCO → COCS(=O)(=O)NC=O + [H][H]: loss of hydrogen from the alcohol, 48, 9
COCS(=O)(=O)NCO + ClCl → COCS(=O)(=O)NC(O)Cl + Cl: chlorination of a saturated carbon, -120, -118
COCS(=O)(=O)NCO + ClCl → O=S(=O)(COCCl)NCO + Cl: chlorination of a saturated carbon, -122, -119
COCS(=O)(=O)NCOC(C)=O + O → CC(=O)O + COCS(=O)(=O)NCO: hydrolysis of the C(=O)-O bond, 11, 2
COCS(=O)(=O)NCOC(C)=O + ClCl → COC(Cl)S(=O)(=O)NCOC(C)=O + Cl: chlorination of a saturated carbon, -114, -111
COCS(=O)(=O)NCOC(C)=O + ClCl → CC(=O)OCNS(=O)(=O)COCCl + Cl: chlorination of a saturated carbon, -130, -126
COCS(=O)(=O)NCOC(C)=O + C → CC + COCS(=O)(=O)NCOC=O: exchange of groups with methane, 49, 45
COCS(=O)(=O)NCS + ClCl → COCS(=O)(=O)NC(S)Cl + Cl: chlorination of a saturated carbon, -117, -112
COCS(=O)(=O)NCS + ClCl → COC(Cl)S(=O)(=O)NCS + Cl: chlorination of a saturated carbon, -113, -109
COCS(=O)(=O)NCS(C)(=O)=O + ClCl → CS(=O)(=O)CNS(=O)(=O)COCCl + Cl: chlorination of a saturated carbon, -124, -120
COCS(=O)(=O)NCS(C)(=O)=O + ClCl → COCS(=O)(=O)NC(Cl)S(C)(=O)=O + Cl: chlorination of a saturated carbon, -105, -101
COCS(=O)(=O)NCSC + ClCl → CSCNS(=O)(=O)COCCl + Cl: chlorination of a saturated carbon, -127, -124
COCS(=O)(=O)NCSC + OO → COCS(=O)(=O)NCS(C)=O + O: oxidation of the sulfur atom with hydrogen peroxide, -212, -204
COCS(=O)(=O)NCSC + ClCl → COC(Cl)S(=O)(=O)NCSC + Cl: chlorination of a saturated carbon, -112, -108